Tautomers (computed, gas phase, 298.15 K, ±2 kJ/mol)

tautomer A: tautomer B; ΔH (A to B) (kJ/mol); ΔG (A to B) (kJ/mol)
CN1CC([N+](=O)[O-])CC1=O: CN1CC([N+](=O)[O-])C=C1O; 98; 100
CN1CC([N+](=O)[O-])CC1=O: CN1CC(=[N+]([O-])O)C=C1O; 126; 126
CN1CC([N+](=O)[O-])CC1=O: CN1CC(=[N+]([O-])O)CC1=O; 40; 39
O=C1CC(Cl)CCN1C1CC1: OC1=CC(Cl)CCN1C1CC1; 82; 83
N#Cc1ccc(NCC(=O)O)cc1: N#Cc1ccc(NC=C(O)O)cc1; 92; 92
N#Cc1ccc(NCC(=O)O)cc1: N#Cc1ccc(N=CC(O)O)cc1; 99; 98
CC(=O)c1ncccc1N: CC(=O)C1=NC=CCC1=N; 144; 141
CC(=O)c1ncccc1N: C=C(O)C1=NC=CCC1=N; 170; 172
CC(=O)c1ncccc1N: C=C(O)C1N=CC=CC1=N; 186; 188
CC(=O)NCOC(=O)C(O)C(C)=O: C=C(O)C(O)C(=O)OCNC(C)=O; 54; 59
CC(=O)NCOC(=O)C(O)C(C)=O: C=C(O)NCOC(=O)C(O)=C(C)O; 106; 112
CC(=O)NCOC(=O)C(O)C(C)=O: C=C(O)NCOC(O)C(=O)C(=C)O; 197; 205
CC(=O)NCOC(=O)C(O)C(C)=O: CC(=O)NCOC(=O)C(=O)C(C)O; 24; 26
NCC1CC(C2CC2)C(=O)O1: NCC1CC(C2CC2)=C(O)O1; 99; 99
CC(=O)Cc1ccc[nH]1: C=C(O)Cc1ccc[nH]1; 49; 51
CC(=O)Cc1ccc[nH]1: CC(O)=Cc1ccc[nH]1; 26; 29